## Interaction energies, computed (gas phase, molecules kept rigid in the shapes that they have in contact, zero with the same shapes far apart, ±0.1 kcal/mol)

### FC[C@@H]1C[N@@]1Br and C1CO1 (ethylene oxide), N···C

distance (Å): energy (kcal/mol)
2.87: -3.2
3.07: -5.8
3.27: -6.4
3.47: -6.0
3.67: -5.3
3.97: -4.2
4.27: -3.2
4.77: -2.0
5.27: -1.3
6.27: -0.6
7.27: -0.3
9.27: -0.1

### OCC1=CC1 and C (methane), C···C

3.26: -0.6
3.46: -1.6
3.66: -1.8
3.86: -1.7
4.06: -1.4
4.36: -1.0
4.66: -0.7
5.16: -0.4
5.66: -0.2
6.66: -0.1
7.66: 0.0
9.66: 0.0

### Brc1ccc[nH]1 and N (ammonia), H···N

1.57: -3.6
1.77: -7.7
1.97: -8.6
2.17: -8.1
2.37: -7.1
2.67: -5.5
2.97: -4.1
3.47: -2.5
3.97: -1.5
4.97: -0.7
5.97: -0.3
7.97: -0.1

### C[C@@H](F)[C@@H]1CO1 and NC=O (formamide), O···H

1.64: -3.4
1.84: -6.3
2.04: -6.9
2.24: -6.6
2.44: -5.9
2.74: -4.7
3.04: -3.7
3.54: -2.6
4.04: -1.8
5.04: -1.0
6.04: -0.6
8.04: -0.3